Bond lengths and angles of COc1ccc([C@H]2N[C@H]2c2ccc(N)cc2)cc1 (computed, isolated molecules, atoms numbered as in the SMILES, hydrogens last):

| bond | length (Å) |
| --- | --- |
| C1-O2 | 1.413 |
| O2-C3 | 1.362 |
| C3:C4 | 1.391 |
| C4:C5 | 1.395 |
| C5:C6 | 1.388 |
| C6-C7 | 1.483 |
| C7-N8 | 1.468 |
| N8-C9 | 1.465 |
| C9-C10 | 1.487 |
| C10:C11 | 1.391 |
| C11:C12 | 1.389 |
| C12:C13 | 1.395 |
| C13-N14 | 1.399 |
| C13:C15 | 1.397 |
| C15:C16 | 1.387 |
| C6:C17 | 1.398 |
| C17:C18 | 1.383 |
| C18:C3 | 1.396 |
| C9-C7 | 1.498 |
| C16:C10 | 1.394 |
| C1-H19 | 1.091 |
| C1-H20 | 1.091 |
| C1-H21 | 1.085 |
| C4-H22 | 1.079 |
| C5-H23 | 1.080 |
| C7-H24 | 1.084 |
| N8-H25 | 1.012 |
| C9-H26 | 1.085 |
| C11-H27 | 1.081 |
| C12-H28 | 1.083 |
| N14-H29 | 1.006 |
| N14-H30 | 1.006 |
| C15-H31 | 1.083 |
| C16-H32 | 1.083 |
| C17-H33 | 1.083 |
| C18-H34 | 1.081 |

| angle | value (degrees) |
| --- | --- |
| C1-O2-C3 | 116.7 |
| O2-C3-C4 | 124.5 |
| O2-C3-C18 | 115.8 |
| C4-C3-C18 | 119.7 |
| C3-C4-C5 | 119.7 |
| C4-C5-C6 | 121.2 |
| C5-C6-C7 | 122.2 |
| C5-C6-C17 | 118.4 |
| C7-C6-C17 | 119.3 |
| C6-C7-N8 | 118.2 |
| C6-C7-C9 | 121.7 |
| N8-C7-C9 | 59.2 |
| C7-N8-C9 | 61.4 |
| N8-C9-C10 | 117.0 |